# Bond dissociation enthalpies of O=CC(=O)CC(=O)C(F)F, calculated (gas phase, 298.15 K, machine-learned potential, ±0.5 kcal/mol)

| bond | radicals formed | bond dissociation enthalpy (kcal/mol) |
| --- | --- | --- |
| C-F | O=CC(=O)CC(=O)[CH]F + [F] | 107.1 |
| C-H | O=CC(=O)CC(=O)[C](F)F + [H] | 93.8 |
| C-H | O=CC(=O)[CH]C(=O)C(F)F + [H] | 93.3 |
| C-H | O=[C]C(=O)CC(=O)C(F)F + [H] | 88.2 |
| C-C | O=[C]CC(=O)C=O + F[CH]F | 82.2 |
| C-C | [CH2]C(=O)C=O + O=[C]C(F)F | 77.7 |
| C-C | O=[C]C=O + [CH2]C(=O)C(F)F | 74.5 |
| C-C | [CH]=O + O=[C]CC(=O)C(F)F | 73.5 |